Computed vibrations of C=C([SiH3])/C=C\C(C)=O, C6H10OSi (gas phase, harmonic)

Vibrational wavenumbers, cm⁻¹: 30, 54, 126, 135, 224, 264, 331, 338, 376, 422, 516, 577, 592, 676, 689, 717, 751, 819, 873, 930, 971, 988, 994, 1001, 1011, 1016, 1047, 1216, 1228, 1320, 1394, 1409, 1469, 1480, 1484, 1603, 1640, 1742, 2196, 2270, 2287, 3043, 3112, 3117, 3120, 3169, 3174, 3220
Zero-point energy: 366 kJ/mol
Entropy at 298.15 K (vibrations below 60 cm^-1 counted as 60): 403.1 J/(mol K)
Rotational constants (GHz): 3.015, 1.153, 0.857